# Tautomeric equilibria (computed, isolated molecules, 298.15 K, ±0.02 eV)

| tautomer A | tautomer B | ΔH (A to B) (eV) | ΔG (A to B) (eV) |
| --- | --- | --- | --- |
| NCN1CC(=[N+]([O-])O)C=C1O | NCN1CC([N+](=O)[O-])CC1=O | -1.170 | -1.203 |
| NCN1CC(=[N+]([O-])O)CC1=O | NCN1CC([N+](=O)[O-])CC1=O | -0.436 | -0.421 |
| NCN1CC([N+](=O)[O-])C=C1O | NCN1CC([N+](=O)[O-])CC1=O | -0.906 | -0.946 |